## Computed enthalpies of isomers (isolated molecules, 298.15 K)

### C12H13ClO (±0.2 kcal/mol)

isomer: relative enthalpy (kcal/mol)
Cc1ccc([C@H](C=O)/C=C/CCl)cc1: 0.0
Cc1ccc([C@H](C=O)/C=C\CCl)cc1: 1.5

### C6H8ClN3O (±0.5 kcal/mol)

CCN(O)c1ccnc(Cl)n1: 6.7
CN(C)c1cc(Cl)c(O)nn1: 0.0
CCOc1cnc(CCl)nn1: 3.5

### C13H25NO (±0.2 kcal/mol)

CCO[C@H]1CNC[C@@]2(CC)CCCC[C@H]12: 0.0
CCO[C@H]1CNC[C@@]2(CC)CCCC[C@@H]12: 1.1
CCO[C@H]1CNC[C@]2(CC)CCCC[C@H]12: 0.6
CCO[C@H]1CNC[C@]2(CC)CCCC[C@@H]12: 6.0

### C5H8F2OS (±0.19 kcal/mol)

C=C[C@H](C(F)F)[S@](C)=O: 0.0
C=C[C@H](C(F)F)[S@@](C)=O: 0.3

### C4H8O3 (±0.3 kcal/mol)

CCOC(=O)CO: 13.0
CC(=O)[C@H](C)OO: 76.9
COC[C@H](O)C=O: 39.1
C[C@H](OO)[C@H]1CO1: 104.4
C[C@H](CO)C(=O)O: 3.0
CO[C@H](C)C(=O)O: 15.1
CCC(=O)OCO: 7.0
CC[C@H](O)C(=O)O: 2.5
OOCC[C@H]1CO1: 107.0
CCCOC(=O)O: 0.0
CCCC(=O)OO: 61.7
CCOC(=O)OC: 10.2

### C10H12N4O3S (±0.3 kcal/mol)

O=[N+]([O-])c1cnnnc1S[C@]12CCC[C@@H]1OCC2: 13.3
O=[N+]([O-])c1cnnnc1S[C@]12CCC[C@H]1OCC2: 0.0

### C2H7BO3 (±0.3 kcal/mol)

CCOB(O)O: 0.0
OCCB(O)O: 26.5
C[C@H](O)B(O)O: 27.7
COCB(O)O: 39.1

### C7H9NO2 (±0.5 kcal/mol)

CCC(=O)C(=O)CCC#N: 1.4
N#CCCC(=O)C[C@H]1CO1: 26.2
OCc1ccnc(CO)c1: 0.0